Computed enthalpies of isomers (isolated molecules, 298.15 K, ±0.04 eV):

C19H14N2S:

| isomer | ΔH relative to the lowest isomer listed (eV) |
| --- | --- |
| c1ccc2c(SCc3ncnc4ccccc34)cccc2c1 | 0.000 |
| C(#CN1CSCc2ccccc21)c1cc2ccccc2cn1 | 2.325 |

C9H7N5O4S:

| isomer | ΔH relative to the lowest isomer listed (eV) |
| --- | --- |
| C=Cc1nnccc1OC(=O)OCOc1nnsn1 | 0.000 |
| C=Cc1nnc(C(=O)OCOc2ncon2)c(S)n1 | 0.356 |
| CCOc1ncc(S(=O)(=O)c2nnno2)cc1C#N | 0.943 |

C8H12O4:

| isomer | ΔH relative to the lowest isomer listed (eV) |
| --- | --- |
| C=C[C@@H](O)CC(=O)CCC(=O)O | 0.000 |
| CC(=O)CC(=O)C[C@@H](O)C(C)=O | 0.072 |
| CC(C)[C@@H](O)/C=C/C(=O)C(=O)O | 0.205 |
| O=C(O)CC(=O)C[C@@H](O)C1CC1 | 0.369 |
| C=C[C@@H](O)CC(=O)COC(C)=O | 0.458 |
| C=CCC(=O)C[C@@H](O)C(=O)OC | 0.570 |
| C=C[C@@H](O)CC(=O)CC(=O)OC | 0.596 |
| CC(=O)CC(=O)C[C@@H](O)[C@@H]1CO1 | 1.361 |
| COC[C@@H](O)/C=C/C(=O)C(C)=O | 1.469 |
| C#CCC(CC(=O)O)(OC)OC | 1.861 |
| C#CCC(OC)(OC)OC(C)=O | 2.066 |
| C#CCC(OC)(OC)C(=O)OC | 2.587 |